# Calculated enthalpies of isomers (gas phase, 298.15 K)

## C11H14N2O3 (±0.03 eV)

| isomer | ΔH relative to the lowest isomer listed (eV) |
| --- | --- |
| NC(=O)[C@H](O)CC(=O)Cc1ccc(N)cc1 | 0.000 |
| CC(=O)N[C@H](O)C(=O)Cc1ccc(N)cc1 | 0.162 |
| CC(=O)NCC(=O)C[C@H](O)c1ccncc1 | 0.559 |
| CC(=O)C[C@H](N)Cc1ccc([N+](=O)[O-])cc1 | 3.307 |
| C=C(C)C[C@](N)(O)c1ccc([N+](=O)[O-])cc1 | 3.686 |
| C=C(C)[C@](N)(O)Cc1ccc([N+](=O)[O-])cc1 | 3.712 |
| N[C@](O)(Cc1ccc([N+](=O)[O-])cc1)C1CC1 | 4.021 |
| CN(C)/C=C(\O)Cc1ccc([N+](=O)[O-])cc1 | 4.265 |

## C4H8O (±0.011 eV)

| isomer | ΔH relative to the lowest isomer listed (eV) |
| --- | --- |
| CC/C=C/O | 0.000 |
| C=CCCO | 0.165 |
| C=C(C)OC | 0.215 |
| hydroxycyclobutane (OC1CCC1) | 0.269 |
| hydroxymethylcyclopropane (OCC1CC1) | 0.449 |

## C15H17ClO (±0.012 eV)

| isomer | ΔH relative to the lowest isomer listed (eV) |
| --- | --- |
| C=CC[C@H](C=C)OC/C=C/c1ccc(Cl)cc1 | 0.000 |
| C=CC[C@H](C=C)OC/C=C\c1ccc(Cl)cc1 | 0.041 |

## C12H16N6OS (±0.013 eV)

| isomer | ΔH relative to the lowest isomer listed (eV) |
| --- | --- |
| C#Cc1nsc([C@](C)(CC#N)CNC(=O)[C@@H](N)CN)n1 | 0.000 |
| C#Cc1nsc([C@](C)(CC#N)CNC(=O)[C@H](N)CN)n1 | 0.017 |

## C5H12N2O3 (±0.02 eV)

| isomer | ΔH relative to the lowest isomer listed (eV) |
| --- | --- |
| NCN[C@H](CCO)C(=O)O | 0.000 |
| COCNC(=O)NCCO | 0.134 |
| NCCOC(=O)[C@H](N)CO | 0.138 |
| COCN[C@H](CN)C(=O)O | 0.313 |
| COC[C@H](NCN)C(=O)O | 0.407 |
| CON[C@H](C(=O)O)N(C)C | 1.965 |

## C9H6ClNO4 (±0.03 eV)

| isomer | ΔH relative to the lowest isomer listed (eV) |
| --- | --- |
| O=C(Cl)CC(=O)c1ccc([N+](=O)[O-])cc1 | 0.000 |
| O=C(CC(=O)[N+](=O)[O-])c1ccc(Cl)cc1 | 0.303 |
| O=C(CCl)C(=O)c1ccc([N+](=O)[O-])cc1 | 0.508 |

## C9H12N2O (±0.02 eV)

| isomer | ΔH relative to the lowest isomer listed (eV) |
| --- | --- |
| N[C@H](CC=O)Cc1ccncc1 | 0.000 |
| c1n[nH]c2c1C[C@H]1CCO[C@@H]1C2 | 0.287 |
| NC[C@H]1O[C@@H]1c1ccc(N)cc1 | 0.653 |
| CN(C)[C@H]1O[C@@H]1c1ccncc1 | 1.312 |
| CCO[C@]1(C)Cc2nnccc21 | 2.146 |

## C8H14ClN3O2S2 (±0.011 eV)

| isomer | ΔH relative to the lowest isomer listed (eV) |
| --- | --- |
| CN1CS[C@H](S)[C@](Cl)(NC(=O)CC(N)=O)C1 | 0.000 |
| CN1CS[C@H](S)[C@@](Cl)(NC(=O)CC(N)=O)C1 | 0.051 |